# Heats of reaction, calculated (gas phase, 298.15 K, machine-learned potential, ±1.2 kcal/mol)

| reaction | type | heat of reaction (kcal/mol) | ΔG (kcal/mol) |
| --- | --- | --- | --- |
| C#CC(C=C)Sc1nncnc1NC(=O)C12CCNCC1CCO2 + bromine (BrBr) → C#CC(Sc1nncnc1NC(=O)C12CCNCC1CCO2)C(Br)CBr | addition of bromine to the C=C bond | -27.7 | -14.9 |
| C#CC(C=C)Sc1nncnc1NC(=O)C12CCNCC1CCO2 + chlorine (ClCl) → C#CC(C=C)Sc1nncnc1NC(=O)C12OCCC1CNCC2Cl + hydrogen chloride (Cl) | chlorination of a saturated carbon | -28.6 | -28.1 |